Enthalpies of isomers (calculated, isolated molecules, 298.15 K):

C6H12N2O2 (±1.9 kJ/mol):

| isomer | enthalpy above the lowest of these (kJ/mol) |
| --- | --- |
| NC1CCN(C(=O)O)CC1 | 0.0 |
| CC(=O)N[C@@H]1CCNCO1 | 91.7 |
| C=CC[C@@H](N)C(=O)NCO | 100.8 |
| C=C[C@@H](N)C(=O)NCCO | 120.6 |
| NC[C@@H]1CCN(O)C(=O)C1 | 184.9 |

C9H12O3 (±0.9 kJ/mol):

| isomer | enthalpy above the lowest of these (kJ/mol) |
| --- | --- |
| C=C(C)/C(O)=C/C(=O)C[C@@H]1CO1 | 0.0 |
| C=C(C)/C(O)=C\C(=O)C[C@@H]1CO1 | 57.7 |

C12H13NO4 (±1.1 kJ/mol):

| isomer | enthalpy above the lowest of these (kJ/mol) |
| --- | --- |
| COC(=O)C(=O)/C=C/[C@@H](O)c1ccc(N)cc1 | 0.0 |
| COC(=O)C(=O)/C=C\[C@@H](O)c1ccc(N)cc1 | 5.5 |

C7H11N3OS (±2 kJ/mol):

| isomer | enthalpy above the lowest of these (kJ/mol) |
| --- | --- |
| CC(C)(C)NC(=O)c1cnsn1 | 0.0 |
| CSc1nc(O)cc(N(C)C)n1 | 24.2 |
| CC(=O)Nc1csc(N(C)C)n1 | 24.9 |
| CCCSc1n[nH]cc1C(N)=O | 39.3 |
| CC(=O)N(CN)c1ccc(N)s1 | 55.7 |
| C=Cc1nc([C@@](C)(N)CO)ns1 | 89.5 |
| CSc1nncc(C)c1NCO | 166.5 |
| CN[C@@]1(OCc2ncc[nH]2)CS1 | 168.3 |